**Conformers, calculated (gas phase, atoms numbered as in the SMILES, hydrogens last, from a machine-learned potential, ±0.1 kcal/mol)**

CC#CC(=N)CP(C)C

| conformer | shape | energy above the lowest (kcal/mol) |
| --- | --- | --- |
| 1 | C3-C4-C6-P7 -90°; C4-C6-P7-C8 -57° | 0.00 |
| 2 | C3-C4-C6-P7 -73°; C4-C6-P7-C8 -175° | 0.16 |
| 3 | C3-C4-C6-P7 73°; C4-C6-P7-C8 174° | 1.17 |

c1nncc2c1CC[C@@H]1CCCC[C@H]1CC2

| conformer | shape | energy above the lowest (kcal/mol) |
| --- | --- | --- |
| 1 | differs in other angles | 0.00 |
| 2 | C8 on C9 equatorial; C15 on C14 equatorial | 1.31 |
| 3 | differs in other angles | 4.86 |
| 4 | differs in other angles | 5.92 |

c1nncc2c1CC[C@H]1CCCC[C@H]1CC2

| conformer | shape | energy above the lowest (kcal/mol) |
| --- | --- | --- |
| 1 | C8 on C9 axial; C15 on C14 equatorial | 0.00 |
| 2 | C8 on C9 equatorial; C15 on C14 axial | 1.28 |
| 3 | differs in other angles | 4.44 |
| 4 | C8 on C9 equatorial; C15 on C14 axial | 5.96 |
| 5 | differs in other angles | 6.12 |

NCCS(=O)(=O)NCC(N)=O

| conformer | shape | energy above the lowest (kcal/mol) |
| --- | --- | --- |
| 1 | H12-N1-C2-C3 166°; N1-C2-C3-S4 -65°; C2-C3-S4-O5 -175°; C3-S4-N7-C8 70°; S4-N7-C8-C9 149°; hydrogen bond N7-H···N1 2.23 Å | 0.00 |
| 2 | H12-N1-C2-C3 -168°; N1-C2-C3-S4 65°; C2-C3-S4-O5 173°; C3-S4-N7-C8 -160°; S4-N7-C8-C9 -88°; hydrogen bond N7-H···N1 2.17 Å; hydrogen bond N10-H···O6 2.02 Å | 0.49 |
| 3 | H12-N1-C2-C3 -67°; N1-C2-C3-S4 78°; C2-C3-S4-O5 -43°; C3-S4-N7-C8 88°; S4-N7-C8-C9 93°; hydrogen bond N1-H···O5 2.26 Å; hydrogen bond N10-H···O6 2.04 Å | 1.51 |
| 4 | H12-N1-C2-C3 63°; N1-C2-C3-S4 -77°; C2-C3-S4-O5 -66°; C3-S4-N7-C8 91°; S4-N7-C8-C9 92°; hydrogen bond N10-H···O5 2.05 Å | 1.90 |
| 5 | H12-N1-C2-C3 -72°; N1-C2-C3-S4 81°; C2-C3-S4-O5 -179°; C3-S4-N7-C8 -82°; S4-N7-C8-C9 -94°; hydrogen bond N10-H···O5 2.02 Å | 2.09 |

C=C(C)C[C@@H](CN)C1CC1

| conformer | shape | energy above the lowest (kcal/mol) |
| --- | --- | --- |
| 1 | C1-C2-C4-C5 -120°; C2-C4-C5-C6 60°; C4-C5-C6-N7 -174°; C5-C6-N7-H21 177°; C4-C5-C8-C9 150° | 0.00 |
| 2 | C1-C2-C4-C5 116°; C2-C4-C5-C6 171°; C4-C5-C6-N7 -174°; C5-C6-N7-H21 177°; C4-C5-C8-C9 154° | 0.90 |
| 3 | C1-C2-C4-C5 114°; C2-C4-C5-C6 170°; C4-C5-C6-N7 -66°; C5-C6-N7-H21 171°; C4-C5-C8-C9 87° | 0.97 |
| 4 | C1-C2-C4-C5 112°; C2-C4-C5-C6 177°; C4-C5-C6-N7 67°; C5-C6-N7-H21 73°; C4-C5-C8-C9 94° | 1.15 |
| 5 | C1-C2-C4-C5 114°; C2-C4-C5-C6 174°; C4-C5-C6-N7 -64°; C5-C6-N7-H21 62°; C4-C5-C8-C9 89° | 1.23 |

[N-]=[N+]=NC(=O)CCN

| conformer | shape | energy above the lowest (kcal/mol) |
| --- | --- | --- |
| 1 | N2-N3-C4-O5 0°; N3-C4-C6-C7 -178°; C4-C6-C7-N8 66°; C6-C7-N8-H13 -74° | 0.00 |
| 2 | N2-N3-C4-O5 0°; N3-C4-C6-C7 88°; C4-C6-C7-N8 63°; C6-C7-N8-H13 -57° | 1.55 |
| 3 | N2-N3-C4-O5 0°; N3-C4-C6-C7 -176°; C4-C6-C7-N8 -177°; C6-C7-N8-H13 -70° | 1.59 |
| 4 | N2-N3-C4-O5 0°; N3-C4-C6-C7 -179°; C4-C6-C7-N8 180°; C6-C7-N8-H13 -60° | 2.08 |